Reaction enthalpies from bond strengths, computed (gas phase, 298.15 K, bond dissociation enthalpies in kJ/mol, ±2 kJ/mol)

CC(C)(C)c1c[nH]c(C(N)=O)n1 + hydrogen fluoride (F) → CC(C)(C)c1c[nH]c(F)n1 + formamide (NC=O); broken C-C in CC(C)(C)c1c[nH]c(C(N)=O)n1 466.0, F-H in hydrogen fluoride (F) 570.3; formed C-F in CC(C)(C)c1c[nH]c(F)n1 540.7, C-H in formamide (NC=O) 392.6; ΔH 1036.3 - 933.3 = 103.0 kJ/mol

CC(C)(C)c1c[nH]c(CN)n1 + chlorine (ClCl) → CC(C)(C)c1c[nH]c(Cl)n1 + NCCl; broken C-C in CC(C)(C)c1c[nH]c(CN)n1 431.2, Cl-Cl in chlorine (ClCl) 242.0; formed C-Cl in CC(C)(C)c1c[nH]c(Cl)n1 413.8, C-Cl in NCCl 342.8; ΔH 673.2 - 756.6 = -83.4 kJ/mol

CC(C)(C)c1c[nH]c(S)n1 + ammonia (N) → methylamine (CN) + CC(C)c1c[nH]c(S)n1; broken C-C in CC(C)(C)c1c[nH]c(S)n1 322.6, N-H in ammonia (N) 448.6; formed C-N in methylamine (CN) 352.4, C-H in CC(C)c1c[nH]c(S)n1 361.2; ΔH 771.2 - 713.6 = 57.6 kJ/mol